# Bonds broken and formed, computed (isolated molecules, 298.15 K, bond dissociation enthalpies in kcal/mol, machine-learned potential, ±0.5 kcal/mol)

CC(C)C1CC1C + ammonia, N → CC1CC1N + propane, CCC; broken C-C in CC(C)C1CC1C 97.3, N-H in ammonia, N 107.2; formed C-N in CC1CC1N 95.5, C-H in propane, CCC 98.4; ΔH 204.5 - 193.9 = 10.6 kcal/mol